# Conformers of C[Si](C)(C)[C@H]1C[C@H]2CCCCSC[C@H]2C[C@H]1F (computed, gas phase, atoms numbered as in the SMILES, hydrogens last, ±0.4 kJ/mol)

{"conformer": "1", "shape": "C1-Si2-C5-C6 -44°; Si2 on C5 equatorial; C8 on C7 equatorial; C13 on C14 axial; F17 on C16 axial", "energy_above_the_lowest_kj_per_mol": 0.00}
{"conformer": "2", "shape": "C1-Si2-C5-C6 47°", "energy_above_the_lowest_kj_per_mol": 9.97}
{"conformer": "3", "shape": "C1-Si2-C5-C6 -57°", "energy_above_the_lowest_kj_per_mol": 12.73}